Calculated isomers (gas phase, 298.15 K)

C13H24F2N2O (±0.3 kcal/mol)

isomer: relative enthalpy (kcal/mol)
C=CCC(C)(C)[C@@H](CC)[C@@]1(C(F)F)ONC[C@H]1N: 3.9
C=CCC(C)(C)[C@@H](CC)[C@]1(C(F)F)ONC[C@@H]1N: 2.5
C=CCC(C)(C)[C@@H](CC)[C@]1(C(F)F)ONC[C@H]1N: 2.3
C=CCC(C)(C)[C@@H](CC)[C@@]1(C(F)F)ONC[C@@H]1N: 0.0

C16H18FNO4S2 (±0.3 kcal/mol)

COC(=O)[C@@]12CCCS[C@@]1(C(=O)Oc1ccccc1)SCN[C@@H]2F: 5.6
COC(=O)[C@@]12CCCS[C@@]1(C(=O)Oc1ccccc1)SCN[C@H]2F: 4.1
COC(=O)[C@@]12CCCS[C@]1(C(=O)Oc1ccccc1)SCN[C@H]2F: 4.0
COC(=O)[C@@]12CCCS[C@]1(C(=O)Oc1ccccc1)SCN[C@@H]2F: 0.0

C7H10O4 (±0.2 kcal/mol)

C=C(CO/C=C/O)C(=O)OC: 3.8
C=C(CO/C=C\O)C(=O)OC: 0.0

C11H12FNO (±0.6 kcal/mol)

O=C1C[C@@H](Cc2ccccc2)CN1F: 49.1
COC[C@@H](C#N)Cc1ccc(F)cc1: 27.7
N#C[C@@](O)(CCF)Cc1ccccc1: 17.6
CC(=O)CC(=N)Cc1ccc(F)cc1: 16.4
Cc1ccc(/C=N/C(=O)CCF)cc1: 14.7
Nc1ccc([C@@H]2CC[C@H](F)C2=O)cc1: 11.3
O=C1C[C@@H](F)CCN1c1ccccc1: 1.7
O=C1C[C@@H](F)CN1Cc1ccccc1: 0.0

C4H8N2O3 (±0.19 kcal/mol)

CC(=O)OC/C(N)=N\O: 5.4
CC(=O)OC/C(N)=N/O: 0.0

C8H12NO4P (±0.2 kcal/mol)

CC(=O)O[C@@H]1C(=O)NC(=O)[C@H]1P(C)C: 0.8
CC(=O)O[C@@H]1C(=O)NC(=O)[C@@H]1P(C)C: 0.0

C15H20N2S (±0.8 kcal/mol)

C#C[C@@]12CC[C@@H]1C[C@@H](N(C#N)[C@H]1CCCSC1)C2: 60.4
N[C@@H]1CC[C@H](C#CCCc2ccccc2)NCS1: 41.0
CC(C)(C)[C@@H](CCc1csnn1)c1ccccc1: 8.7
NCc1ccc2c(c1)CC[C@@H]2/N=C/[C@@H]1CCSC1: 3.3
C(=N/[C@@H]1CCC[C@@H]2CCSC[C@H]21)/c1cccnc1: 2.2
C(=N\[C@@H]1CCCc2cnccc21)/C1CCSCC1: 0.0

C13H17NO (±0.2 kcal/mol)

CC(C)(C)/N=C\C=C/Oc1ccccc1: 6.3
CC(C)(C)/N=C\C=C\Oc1ccccc1: 5.1
CC(C)(C)/N=C/C=C/Oc1ccccc1: 0.7
CC(C)(C)/N=C/C=C\Oc1ccccc1: 0.0